Proton affinities, calculated (gas phase, 298.15 K, from a machine-learned potential, ±2 kJ/mol):

CONc1nc[nH]n1:

| ion formed | atom | proton affinity (kJ/mol) |
| --- | --- | --- |
| CONc1n[nH]c[nH+]1 | N | 918 |
| CONc1nc[nH][nH+]1 | N | 896 |
| CO[NH2+]c1nc[nH]n1 | N | 865 |
| C[OH+]Nc1nc[nH]n1 | O | 808 |

CCCN=CCCO:

| ion formed | atom | proton affinity (kJ/mol) |
| --- | --- | --- |
| CCC[NH+]=CCCO | N | 963 |

COC(=O)CNC(=O)OC:

| ion formed | atom | proton affinity (kJ/mol) |
| --- | --- | --- |
| COC(=O)CNC(=[OH+])OC | O | 896 |

O=C(O)COc1cccc(Cl)c1:

| ion formed | atom | proton affinity (kJ/mol) |
| --- | --- | --- |
| OC(=[OH+])COc1cccc(Cl)c1 | O | 805 |
| O=C(O)C[OH+]c1cccc(Cl)c1 | O | 791 |
| O=C([OH2+])COc1cccc(Cl)c1 | O | 721 |

COC(=O)C1CCCC(C(=O)OC)C1:

| ion formed | atom | proton affinity (kJ/mol) |
| --- | --- | --- |
| COC(=O)C1CCCC(C(=[OH+])OC)C1 | O | 863 |

COC(=O)C(N)C(=O)OCO:

| ion formed | atom | proton affinity (kJ/mol) |
| --- | --- | --- |
| COC(=O)C([NH3+])C(=O)OCO | N | 916 |

Cc1ccc(C(C)CO)cc1:

| ion formed | atom | proton affinity (kJ/mol) |
| --- | --- | --- |
| Cc1ccc(C(C)C[OH2+])cc1 | O | 824 |

CS(=O)(=O)COc1cccc(F)c1:

| ion formed | atom | proton affinity (kJ/mol) |
| --- | --- | --- |
| CS(=O)(=[OH+])COc1cccc(F)c1 | O | 802 |
| CS(=O)(=O)C[OH+]c1cccc(F)c1 | O | 768 |

CC(=N)OCS(C)(=O)=O:

| ion formed | atom | proton affinity (kJ/mol) |
| --- | --- | --- |
| CC(=[NH2+])OCS(C)(=O)=O | N | 923 |

COC(=O)C(N)(C#N)CS(C)(=O)=O:

| ion formed | atom | proton affinity (kJ/mol) |
| --- | --- | --- |
| COC(=O)C([NH3+])(C#N)CS(C)(=O)=O | N | 886 |
| COC(=[OH+])C(N)(C#N)CS(C)(=O)=O | O | 844 |
| COC(=O)C(N)(C#[NH+])CS(C)(=O)=O | N | 803 |

C[Si](C)(C)c1cncs1:

| ion formed | atom | proton affinity (kJ/mol) |
| --- | --- | --- |
| C[Si](C)(C)c1c[nH+]cs1 | N | 933 |